Reaction energies (computed, gas phase, 298.15 K, ±0.03 eV):

reaction: reaction enthalpy (eV) | Gibbs energy of reaction (eV)
CC(CCBr)C(=O)O + methylamine, CN → CNC(=O)C(C)CCBr + water, O: -0.336 | -0.304
CC(CCBr)C(=O)O + methane, C → propionic acid, CCC(=O)O + CCCBr: 0.164 | 0.043